**Bonds broken and formed (computed, gas phase, 298.15 K, bond dissociation enthalpies in kJ/mol, from a machine-learned potential, ±2 kJ/mol)**

C=Cc1cncc(N)c1 + O → C=C(O)c1cncc(N)c1 + [H][H]
Broken: C-H in C=Cc1cncc(N)c1 432.9, O-H in O 496.4
Formed: C-O in C=C(O)c1cncc(N)c1 432.5, H-H in [H][H] 435.4
ΔH = 929.3 - 867.9 = 61.4 kJ/mol